Geometry, calculated (gas phase, Å, at the energy minimum)

C[C@@H](c1cc(O)c([Si](C)(C)CN)c(/C=N\O)c1)[C@@H]1NCCCO1, C16H27N3O3Si:

50
C[C@@H](c1cc(O)c([Si](C)(C)CN)c(/C=N\O)c1)[C@@H]1NCCCO1 C16H27N3O3Si
C -2.92 -0.41 2.48
H -4.32 -4.06 1.04
O -2.33 2.13 -0.68
H 2.79 1.96 2.02
H -4.91 0.78 -0.79
H 2.34 -0.03 0.33
N -0.43 -2.95 1.20
H 1.96 1.55 -2.85
H 2.96 -1.29 -2.36
C -1.42 1.12 -0.82
H -2.09 -1.07 2.72
C -0.20 1.37 -1.44
H -2.63 0.61 2.76
H -5.10 -2.02 0.03
H 3.16 3.93 0.58
N -3.94 -3.16 1.32
H 3.59 -0.13 -3.52
H 1.97 -0.80 -3.75
O 2.65 2.42 -0.65
O 0.36 -1.98 1.84
H -4.47 1.75 0.61
C 4.15 0.66 0.97
C -1.75 -0.14 -0.30
H 0.02 2.37 -1.81
C -0.95 -2.49 0.12
C -0.76 -1.13 -0.43
N 3.25 0.18 -0.08
C 3.56 2.96 0.29
C 2.69 -0.46 -3.00
C -4.71 0.74 0.28
H -5.62 0.41 0.78
H 0.66 -2.46 2.62
H -2.98 -3.32 1.59
H 4.08 1.29 -1.58
C 0.46 -0.89 -1.07
H 4.53 3.13 -0.20
C 3.74 2.04 1.48
H 4.18 -0.07 1.77
H -1.57 -3.22 -0.40
H -1.96 2.93 -1.05
H 1.18 -1.69 -1.13
H -3.78 -0.71 3.09
C 3.09 1.15 -1.12
H -3.62 -2.54 -0.73
H 5.15 0.71 0.54
C 2.10 0.69 -2.19
Si -3.35 -0.48 0.67
H 4.49 2.44 2.16
C -4.04 -2.19 0.23
C 0.75 0.37 -1.58

Rotational constants (GHz): 0.403, 0.145, 0.135

CO[C@@](N)(c1ccncc1)[C@@H]1[C@@H](N)c2ncnnc2[C@@H]1Br, C13H15BrN6O:

36
CO[C@@](N)(c1ccncc1)[C@@H]1[C@@H](N)c2ncnnc2[C@@H]1Br C13H15BrN6O
N -2.97 -0.12 -0.20
C -0.38 -2.47 -1.16
H 0.72 2.18 2.71
H -0.74 2.86 0.66
C 0.51 -1.45 -0.54
H 3.19 2.99 -2.12
H 1.40 -1.20 -1.11
H -3.02 -4.66 -2.38
N -1.03 -4.26 -2.38
H 4.56 1.05 1.23
C -2.27 -3.99 -2.00
H 2.27 0.38 1.89
H -1.77 -1.22 1.08
C -1.81 -0.95 0.02
H 0.84 2.43 -1.59
H -1.92 1.74 0.33
C -1.71 -2.21 -0.81
H -3.80 -0.60 0.11
C 1.64 2.09 -0.94
H -0.05 1.02 3.81
C -0.47 -0.28 -0.34
H -1.05 2.12 2.84
C 1.36 1.35 0.20
C 3.72 1.34 0.62
C -0.07 0.93 0.53
H -0.58 0.13 -1.35
N -0.96 2.01 0.16
C 2.43 0.97 1.00
H -3.10 0.04 -1.20
O -0.18 0.49 1.87
N -2.70 -2.97 -1.23
C -0.14 1.52 2.85
C 2.96 2.41 -1.24
Br 1.18 -2.27 1.12
N -0.03 -3.46 -1.95
N 4.00 2.05 -0.48

Rotational constants (GHz): 0.410, 0.200, 0.181

CO[C@@](N)(c1ccncc1)[C@@H]1[C@H](Br)c2nncnc2[C@@H]1N, C13H15BrN6O:

36
CO[C@@](N)(c1ccncc1)[C@@H]1[C@H](Br)c2nncnc2[C@@H]1N C13H15BrN6O
H -1.86 -0.55 -0.90
N 1.43 -3.15 -2.41
C -0.88 2.58 -0.22
C -1.02 -1.17 -0.60
N -1.36 -2.84 -2.44
C 2.04 2.33 1.28
H -3.81 2.16 2.15
H 2.82 2.90 0.78
C -2.96 2.27 1.48
H 1.08 -2.68 0.97
H 1.24 3.01 1.58
N -0.75 -3.70 -3.27
C -2.02 3.38 -0.26
O 1.58 1.37 0.34
H -1.87 0.62 2.34
H -0.07 2.74 -0.92
H 2.61 -2.73 0.40
C 0.28 -0.38 -0.39
N -3.05 3.24 0.58
N 1.84 -2.11 0.63
H 0.32 0.25 -1.28
C -1.87 1.41 1.60
H -2.10 4.17 -0.99
Br -1.68 -2.18 0.95
C 1.44 -1.39 -0.59
H 1.32 -0.61 2.06
C 0.81 -2.30 -1.62
H 1.00 -4.53 -3.90
H 2.32 -0.88 -0.98
C -0.80 1.56 0.73
C 0.57 -3.82 -3.21
H 0.58 0.69 2.78
N 0.52 0.01 2.04
C 0.41 0.64 0.76
H 2.46 1.85 2.16
C -0.58 -2.17 -1.62

Rotational constants (GHz): 0.404, 0.197, 0.178

CO[C@@](N)(c1ccncc1)[C@@H]1[C@H](N)c2ncnnc2[C@H]1Br, C13H15BrN6O:

36
CO[C@@](N)(c1ccncc1)[C@@H]1[C@H](N)c2ncnnc2[C@H]1Br C13H15BrN6O
C 1.73 -0.32 -1.86
C -0.71 0.21 1.70
N 1.77 2.83 1.50
N -1.44 -4.23 -0.24
C -0.25 -3.74 0.11
C -2.30 -3.37 -0.80
C -1.02 0.79 0.31
H 0.44 -4.44 0.57
C 0.72 2.06 1.35
C -0.42 2.24 0.38
Br -2.12 0.73 2.97
C -2.02 -2.03 -1.03
H 1.58 0.32 -2.73
H -0.76 -0.14 -2.86
C 0.55 0.89 2.10
H -0.68 -0.87 1.76
C 0.13 -2.41 -0.07
O 0.98 0.14 -0.75
H -0.87 1.39 -2.21
H -1.17 2.86 0.86
H 1.10 -2.08 0.25
C -0.77 -1.53 -0.66
H 3.51 2.94 2.62
C -0.44 -0.05 -0.85
N -0.07 2.85 -0.89
N -1.04 0.40 -2.06
N 1.43 0.47 2.98
H 1.48 -1.35 -2.12
H -0.03 3.85 -0.78
H 0.87 2.55 -1.15
C 2.62 2.36 2.43
H 2.78 -0.27 -1.57
H -2.10 0.83 0.15
N 2.52 1.25 3.15
H -3.26 -3.78 -1.08
H -2.75 -1.38 -1.49

Rotational constants (GHz): 0.336, 0.227, 0.187